Deprotonation enthalpies, computed (gas phase, 298.15 K, ±2 kJ/mol)

CCCC(=O)Nc1cccc(NC(C)=O)c1:

ion formed,atom,deprotonation enthalpy (kJ/mol)
CCCC(=O)Nc1cccc([N-]C(C)=O)c1,N,1439
CCCC(=O)[N-]c1cccc(NC(C)=O)c1,N,1439
CC[CH-]C(=O)Nc1cccc(NC(C)=O)c1,C,1518
[CH2-]C(=O)Nc1cccc(NC(=O)CCC)c1,C,1523

N#CC(F)NC(=O)c1ccccc1:

ion formed,atom,deprotonation enthalpy (kJ/mol)
N#CC(F)[N-]C(=O)c1ccccc1,N,1387
N#C[C-](F)NC(=O)c1ccccc1,C,1495